# Electron affinities of radicals (calculated, gas phase, 298.15 K, ±2 kJ/mol)

radical               anion                  electron affinity (kJ/mol)
[CH2]C(=O)NC(O)C(C)O  [CH2-]C(=O)NC(O)C(C)O  197
CC[CH]C(=O)S          CC[CH-]C(=O)S          197
[CH2]S(=O)(=O)OCCC=C  C=CCCOS([CH2-])(=O)=O  240
CC(=O)NC(O)C(C)[O]    CC(=O)NC(O)C(C)[O-]    266
CCCC(=O)[S]           CCCC(=O)[S-]           277
CC(=O)NC([O])C(C)O    CC(=O)NC([O-])C(C)O    288
CC(=O)[N]C(O)C(C)O    CC(=O)[N-]C(O)C(C)O    314